Vibrations of CC(=O)N[C@H]1C=C[C@H](Oc2ccccc2)C=C1, C14H15NO2 (calculated, isolated molecules, harmonic)

Frequencies (harmonic, cm-1): 18, 21, 39, 53, 72, 89, 107, 166, 200, 224, 267, 336, 353, 380, 420, 450, 460, 476, 515, 535, 572, 586, 612, 623, 640, 678, 704, 751, 763, 773, 834, 849, 890, 900, 931, 959, 978, 987, 995, 997, 1007, 1014, 1017, 1044, 1049, 1060, 1064, 1104, 1128, 1141, 1170, 1183, 1202, 1219, 1259, 1268, 1328, 1339, 1348, 1359, 1370, 1396, 1405, 1420, 1448, 1479, 1491, 1495, 1530, 1534, 1635, 1651, 1690, 1733, 1748, 3001, 3055, 3057, 3137, 3156, 3168, 3168, 3183, 3187, 3190, 3190, 3204, 3211, 3217, 3635
Zero-point energy: 164.8 kcal/mol
Entropy at 298.15 K (vibrations below 60 cm^-1 counted as 60): 528.7 J/(mol K)
Rotational constants (GHz): 1.605, 0.172, 0.166